Bond lengths and angles of CP(C)/C=C\N, computed (gas phase, atoms numbered as in the SMILES, hydrogens last):

bond	length (Å)
C1-P2	1.837
P2-C3	1.838
P2-C4	1.802
C4=C5	1.346
C5-N6	1.381
C1-H7	1.091
C1-H8	1.088
C1-H9	1.090
C3-H10	1.088
C3-H11	1.091
C3-H12	1.090
C4-H13	1.085
C5-H14	1.083
N6-H15	1.004
N6-H16	1.008

angle	value (degrees)
C1-P2-C3	98.8
C1-P2-C4	99.8
C3-P2-C4	100.6
P2-C4-C5	122.5
C4-C5-N6	126.2